Isomers of C13H15N3O5S, calculated (gas phase, 298.15 K, ±1.3 kJ/mol)

| isomer | ΔH relative to the lowest isomer listed (kJ/mol) |
| --- | --- |
| C[C@@H](NC(=O)c1ccc([N+](=O)[O-])nc1)O[C@@H]1CS[C@@H](C=O)C1 | 14 |
| C[C@@H](NC(=O)c1ccc([N+](=O)[O-])nc1)O[C@@H]1CS[C@H](C=O)C1 | 0 |
| C[C@@H](NC(=O)c1ccc([N+](=O)[O-])nc1)O[C@H]1CS[C@H](C=O)C1 | 18 |
| C[C@@H](NC(=O)c1ccc([N+](=O)[O-])nc1)O[C@H]1CS[C@@H](C=O)C1 | 5 |